**Computed vibrations of N#Cc1ccc(CC(O)(O)S)cc1, C9H9NO2S (isolated molecules, harmonic)**

Vibrational wavenumbers, cm⁻¹: 42, 50, 68, 133, 151, 205, 227, 269, 293, 332, 360, 371, 411, 423, 435, 456, 480, 548, 549, 580, 656, 706, 722, 789, 832, 858, 874, 901, 932, 936, 979, 993, 1042, 1087, 1122, 1134, 1200, 1218, 1234, 1255, 1311, 1323, 1340, 1352, 1405, 1444, 1480, 1547, 1610, 1660, 2282, 2714, 3075, 3136, 3184, 3199, 3211, 3214, 3772, 3804
Zero-point energy: 4.458 eV
Entropy at 298.15 K (vibrations below 60 cm^-1 counted as 60): 465.0 J/(mol K)
Rotational constants (GHz): 2.367, 0.303, 0.292